## Conformers (computed, gas phase, atoms numbered as in the SMILES, hydrogens last, machine-learned potential, ±0.1 kcal/mol)

### C[C@]1(N)NCCC[C@H](N)[C@H]1/N=N/c1ccncn1

{"conformer": "1", "shape": "C1-C2-N3-H22 -47°; C7-C8-N9-H32 53°; C8-C10-N11-N12 -117°; N11-N12-C13-C14 -45°", "relative_energy_kcal_per_mol": 0.00}
{"conformer": "2", "shape": "C1-C2-N3-H22 -52°; C7-C8-N9-H32 56°; C8-C10-N11-N12 -106°; N11-N12-C13-C14 -41°", "relative_energy_kcal_per_mol": 0.05}
{"conformer": "3", "shape": "C1-C2-N3-H22 63°; C7-C8-N9-H32 -63°; C8-C10-N11-N12 -117°; N11-N12-C13-C14 -29°", "relative_energy_kcal_per_mol": 0.11}
{"conformer": "4", "shape": "C1-C2-N3-H22 67°; C7-C8-N9-H32 54°; C8-C10-N11-N12 -99°; N11-N12-C13-C14 36°", "relative_energy_kcal_per_mol": 1.25}
{"conformer": "5", "shape": "C1-C2-N3-H22 65°; C7-C8-N9-H32 165°; C8-C10-N11-N12 -119°; N11-N12-C13-C14 -136°", "relative_energy_kcal_per_mol": 1.87}

### C[C@]1(N)NCCC[C@H](N)[C@@H]1/N=N/c1ccncn1

{"conformer": "1", "shape": "C1-C2-N3-H22 -63°; C7-C8-N9-H32 174°; C8-C10-N11-N12 91°; N11-N12-C13-C14 -34°", "relative_energy_kcal_per_mol": 0.00}
{"conformer": "2", "shape": "C1-C2-N3-H22 -172°; C7-C8-N9-H32 175°; C8-C10-N11-N12 90°; N11-N12-C13-C14 -32°", "relative_energy_kcal_per_mol": 0.64}
{"conformer": "3", "shape": "C1-C2-N3-H22 -173°; C7-C8-N9-H32 -58°; C8-C10-N11-N12 108°; N11-N12-C13-C14 29°", "relative_energy_kcal_per_mol": 1.01}
{"conformer": "4", "shape": "C1-C2-N3-H22 -63°; C7-C8-N9-H32 47°; C8-C10-N11-N12 104°; N11-N12-C13-C14 -147°", "relative_energy_kcal_per_mol": 1.70}
{"conformer": "5", "shape": "C1-C2-N3-H22 -58°; C7-C8-N9-H32 -57°; C8-C10-N11-N12 102°; N11-N12-C13-C14 140°", "relative_energy_kcal_per_mol": 2.03}

### CN(C)[C@H]1CC[C@H]2N[C@H]3SCC[C@H]3[C@@H]21

{"conformer": "1", "shape": "C1-N2-C4-C5 -61°", "relative_energy_kcal_per_mol": 0.00}
{"conformer": "2", "shape": "C1-N2-C4-C5 161°", "relative_energy_kcal_per_mol": 0.15}
{"conformer": "3", "shape": "C1-N2-C4-C5 -168°", "relative_energy_kcal_per_mol": 0.95}
{"conformer": "4", "shape": "C1-N2-C4-C5 64°", "relative_energy_kcal_per_mol": 1.16}
{"conformer": "5", "shape": "C1-N2-C4-C5 162°", "relative_energy_kcal_per_mol": 2.12}

### CN(C)[C@H]1CC[C@H]2N[C@@H]3SCC[C@H]3[C@H]21

{"conformer": "1", "shape": "C1-N2-C4-C5 53°", "relative_energy_kcal_per_mol": 0.00}
{"conformer": "2", "shape": "C1-N2-C4-C5 49°", "relative_energy_kcal_per_mol": 0.45}
{"conformer": "3", "shape": "C1-N2-C4-C5 55°", "relative_energy_kcal_per_mol": 1.10}
{"conformer": "4", "shape": "C1-N2-C4-C5 20°", "relative_energy_kcal_per_mol": 4.17}
{"conformer": "5", "shape": "C1-N2-C4-C5 21°", "relative_energy_kcal_per_mol": 5.68}

### CN(C)[C@H]1CC[C@H]2N[C@@H]3SCC[C@H]3[C@@H]21

{"conformer": "1", "shape": "C1-N2-C4-C5 66°", "relative_energy_kcal_per_mol": 0.00}
{"conformer": "2", "shape": "C1-N2-C4-C5 161°", "relative_energy_kcal_per_mol": 1.65}
{"conformer": "3", "shape": "C1-N2-C4-C5 -64°", "relative_energy_kcal_per_mol": 2.17}

### CNc1cc(NC(=O)c2ncon2)nc(C(F)(F)F)n1

{"conformer": "1", "shape": "C1-N2-C3-C4 -1°; C4-C5-N6-C7 1°; C5-N6-C7-O8 -1°; N6-C7-C9-N10 1°; N14-C15-C16-F17 179°", "relative_energy_kcal_per_mol": 0.00}
{"conformer": "2", "shape": "C1-N2-C3-C4 178°; C4-C5-N6-C7 0°; C5-N6-C7-O8 0°; N6-C7-C9-N10 1°; N14-C15-C16-F17 -95°", "relative_energy_kcal_per_mol": 0.38}
{"conformer": "3", "shape": "C1-N2-C3-C4 -1°; C4-C5-N6-C7 1°; C5-N6-C7-O8 -1°; N6-C7-C9-N10 -177°; N14-C15-C16-F17 -33°", "relative_energy_kcal_per_mol": 0.69}
{"conformer": "4", "shape": "C1-N2-C3-C4 178°; C4-C5-N6-C7 1°; C5-N6-C7-O8 0°; N6-C7-C9-N10 -179°; N14-C15-C16-F17 20°", "relative_energy_kcal_per_mol": 1.01}